# Computed electron affinities of radicals (isolated molecules, 298.15 K, ±2 kJ/mol)

radical,anion,electron affinity (kJ/mol)
[S]CC=Cc1cccs1,[S-]CC=Cc1cccs1,223
[CH2]C(=O)OCCc1cccc(C(C)(C)C)c1,[CH2-]C(=O)OCCc1cccc(C(C)(C)C)c1,194